# Geometry and vibrations of CS(=O)(=O)[C@@H]1CCS[C@@H]2CCCCC[C@H]12, C11H20O2S2, computed (gas phase, Å, at the energy minimum)

Harmonic vibrations (cm^-1): 50, 67, 96, 126, 136, 180, 191, 207, 223, 227, 259, 266, 301, 323, 352, 386, 402, 421, 436, 478, 509, 542, 593, 620, 700, 705, 741, 769, 787, 810, 842, 875, 886, 904, 931, 964, 968, 979, 993, 1020, 1028, 1045, 1076, 1101, 1106, 1143, 1161, 1169, 1180, 1199, 1222, 1232, 1260, 1269, 1277, 1297, 1307, 1320, 1329, 1346, 1353, 1357, 1369, 1372, 1385, 1392, 1399, 1406, 1413, 1429, 1462, 1463, 1472, 1480, 1481, 1492, 1499, 1501, 1510, 2990, 3015, 3016, 3022, 3022, 3032, 3035, 3036, 3043, 3050, 3063, 3066, 3069, 3072, 3079, 3100, 3107, 3120, 3166, 3178
Zero-point energy: 191.3 kcal/mol
Entropy at 298.15 K (vibrations below 60 cm^-1 counted as 60): 506.8 J/(mol K)
Rotational constants (GHz): 0.810, 0.361, 0.300

35
C11H20O2S2
H -1.67 -1.86 1.98
O 3.19 -0.18 0.50
H -0.09 1.24 -3.22
C -0.51 1.21 -2.21
H -1.48 0.72 -2.30
C -1.08 0.68 0.77
H -2.34 2.29 1.36
H -2.74 2.21 -1.07
C -1.85 2.72 -0.68
C 2.93 -2.52 1.59
H 0.19 3.06 -1.31
H -1.02 3.26 -2.57
C 0.29 0.35 0.16
H 2.87 -2.04 2.56
C -0.21 -2.17 0.41
S -2.38 -0.44 0.19
O 2.45 -2.09 -0.92
H 1.46 0.63 -1.59
C -1.49 2.15 0.69
H 0.99 1.09 0.56
H -2.28 -2.76 0.59
H 0.34 -0.68 -1.75
H 0.16 -3.09 0.87
S 2.42 -1.38 0.33
H 2.33 -3.42 1.54
H 3.97 -2.75 1.35
H -2.14 3.76 -0.53
C 0.72 -1.01 0.76
C 0.43 0.34 -1.38
H -0.99 0.47 1.84
H -0.66 2.73 1.10
C -1.64 -1.94 0.89
C -0.74 2.64 -1.72
H -0.20 -2.33 -0.67
H 0.76 -0.89 1.85